Calculated conformers (isolated molecules, atoms numbered as in the SMILES, hydrogens last, from a machine-learned potential, ±0.1 kcal/mol)

O=C(O[C@H]1COC[C@@H]2CSCCC[C@H]21)N1CCC[C@H]2OCN[C@@H]21

conformer: shape | energy above the lowest (kcal/mol)
- 1: O1-C2-O3-C4 5°; C2-O3-C4-C5 75°; O1-C2-N15-C16 18°; O3 on C4 axial; C9 on C8 equatorial; C13 on C14 equatorial | 0.00
- 2: O1-C2-O3-C4 5°; C2-O3-C4-C5 75°; O1-C2-N15-C16 18°; O3 on C4 axial; C9 on C8 equatorial; C13 on C14 equatorial | 0.02
- 3: O1-C2-O3-C4 6°; C2-O3-C4-C5 79°; O1-C2-N15-C16 -152°; O3 on C4 axial; C9 on C8 equatorial; C13 on C14 equatorial | 2.10
- 4: O1-C2-O3-C4 -2°; C2-O3-C4-C5 75°; O1-C2-N15-C16 -160° | 4.01
- 5: O1-C2-O3-C4 1°; C2-O3-C4-C5 120°; O1-C2-N15-C16 16° | 4.33

O=C(O[C@H]1CS[C@@H](NN(CO)C(F)(F)F)C1)c1ccccn1

- 1: O1-C2-O3-C4 1°; C2-O3-C4-C5 164°; S6-C7-N8-N9 -62°; C7-N8-N9-C10 106°; N8-N9-C10-O11 49°; hydrogen bond N8-H···O11 2.28 Å | 0.00
- 2: O1-C2-O3-C4 -2°; C2-O3-C4-C5 83°; S6-C7-N8-N9 71°; C7-N8-N9-C10 -85°; N8-N9-C10-O11 -34° | 0.94
- 3: O1-C2-O3-C4 0°; C2-O3-C4-C5 161°; S6-C7-N8-N9 -175°; C7-N8-N9-C10 -132°; N8-N9-C10-O11 -53° | 2.30
- 4: O1-C2-O3-C4 0°; C2-O3-C4-C5 77°; S6-C7-N8-N9 -97°; C7-N8-N9-C10 -135°; N8-N9-C10-O11 -60° | 3.29
- 5: O1-C2-O3-C4 -1°; C2-O3-C4-C5 78°; S6-C7-N8-N9 -166°; C7-N8-N9-C10 127°; N8-N9-C10-O11 -61° | 6.16